## Deprotonation enthalpies, calculated (gas phase, 298.15 K, ±0.02 eV)

### C#CC(=C)C=CCc1ccccc1

ion formed,atom,deprotonation enthalpy (eV)
[C-]#CC(=C)C=CCc1ccccc1,C,16.051

### C#CC=CC(=C)CC(=O)O

ion formed,atom,deprotonation enthalpy (eV)
C#CC=CC(=C)CC(=O)[O-],O,14.682
C#CC=CC(=C)[CH-]C(=O)O,C,15.150
[C-]#CC=CC(=C)CC(=O)O,C,15.811

### C#CCC(=C)C=CC(=O)O

ion formed,atom,deprotonation enthalpy (eV)
C#CCC(=C)C=CC(=O)[O-],O,14.779
[C-]#CCC(=C)C=CC(=O)O,C,16.151

### C#CCC(=C)C=CS

ion formed,atom,deprotonation enthalpy (eV)
C#CCC(=C)C=C[S-],S,14.606
[C-]#CCC(=C)C=CS,C,16.082

### C#CCC=CC(=C)CN

ion formed,atom,deprotonation enthalpy (eV)
[C-]#CCC=CC(=C)CN,C,16.274
C#CCC=CC(=C)C[NH-],N,16.901

### C#CCC=CC(=C)c1ccc(Cl)cc1

ion formed,atom,deprotonation enthalpy (eV)
[C-]#CCC=CC(=C)c1ccc(Cl)cc1,C,16.226